## Computed conformers (isolated molecules, atoms numbered as in the SMILES, hydrogens last, from a machine-learned potential, ±0.4 kJ/mol)

### COC[C@@H]1CCCC1=O

conformer,shape,ΔE (kJ/mol)
1,C1-O2-C3-C4 173°; O2-C3-C4-C5 54°,0.00
2,C1-O2-C3-C4 175°; O2-C3-C4-C5 54°,1.82
3,C1-O2-C3-C4 -180°; O2-C3-C4-C5 -62°,1.85
4,C1-O2-C3-C4 180°; O2-C3-C4-C5 -67°,5.10
5,C1-O2-C3-C4 -74°; O2-C3-C4-C5 -59°,6.89

### COc1ccc([C@@H]2CC[C@H](C(=O)O)C2=O)cc1

conformer,shape,ΔE (kJ/mol)
1,C1-O2-C3-C4 1°; C5-C6-C7-C8 67°; C9-C10-C11-O12 16°; C10-C11-O13-H29 12°; hydrogen bond O13-H···O15 1.90 Å,0.00
2,C1-O2-C3-C4 180°; C5-C6-C7-C8 60°; C9-C10-C11-O12 17°; C10-C11-O13-H29 12°; hydrogen bond O13-H···O15 1.89 Å,0.00
3,C1-O2-C3-C4 0°; C5-C6-C7-C8 -171°; C9-C10-C11-O12 22°; C10-C11-O13-H29 11°; hydrogen bond O13-H···O15 1.85 Å,1.05
4,C1-O2-C3-C4 0°; C5-C6-C7-C8 89°; C9-C10-C11-O12 19°; C10-C11-O13-H29 12°; hydrogen bond O13-H···O15 1.86 Å,1.98
5,C1-O2-C3-C4 179°; C5-C6-C7-C8 60°; C9-C10-C11-O12 -30°; C10-C11-O13-H29 176°,1.98

### COc1ccc([C@@H]2CC[C@H](C(C)C)C2=O)cc1

conformer,shape,ΔE (kJ/mol)
1,C1-O2-C3-C4 -179°; C5-C6-C7-C8 179°; C9-C10-C11-C12 64°,0.00
2,C1-O2-C3-C4 1°; C5-C6-C7-C8 177°; C9-C10-C11-C12 64°,0.09
3,C1-O2-C3-C4 0°; C5-C6-C7-C8 177°; C9-C10-C11-C12 -73°,3.16
4,C1-O2-C3-C4 0°; C5-C6-C7-C8 -117°; C9-C10-C11-C12 70°,4.13

### COc1ccc([C@@H]2CC[C@@H](C(N)=O)C2=O)cc1

conformer,shape,ΔE (kJ/mol)
1,C1-O2-C3-C4 179°; C5-C6-C7-C8 66°; C9-C10-C11-N12 170°; C10-C11-N12-H29 -20°; hydrogen bond N12-H···O15 2.07 Å,0.00
2,C1-O2-C3-C4 1°; C5-C6-C7-C8 71°; C9-C10-C11-N12 170°; C10-C11-N12-H29 -21°; hydrogen bond N12-H···O15 2.07 Å,0.58
3,C1-O2-C3-C4 0°; C5-C6-C7-C8 3°; C9-C10-C11-N12 172°; C10-C11-N12-H29 -21°; hydrogen bond N12-H···O15 2.09 Å,0.94
4,C1-O2-C3-C4 1°; C5-C6-C7-C8 1°; C9-C10-C11-N12 175°; C10-C11-N12-H29 -20°; hydrogen bond N12-H···O15 2.15 Å,1.73

### COc1ccc([C@@H]2CC[C@@H](CC#N)C2=O)cc1

conformer,shape,ΔE (kJ/mol)
1,C1-O2-C3-C4 179°; C5-C6-C7-C8 66°; C9-C10-C11-C12 -64°,0.00
2,C1-O2-C3-C4 180°; C5-C6-C7-C8 67°; C9-C10-C11-C12 54°,0.00
3,C1-O2-C3-C4 179°; C5-C6-C7-C8 -5°; C9-C10-C11-C12 53°,0.37
4,C1-O2-C3-C4 -179°; C5-C6-C7-C8 -114°; C9-C10-C11-C12 -64°,0.54
5,C1-O2-C3-C4 -1°; C5-C6-C7-C8 172°; C9-C10-C11-C12 -64°,0.85

### COc1ccc([C@@H]2CC[C@H](CC#N)C2=O)cc1

conformer,shape,ΔE (kJ/mol)
1,C1-O2-C3-C4 -1°; C5-C6-C7-C8 5°; C9-C10-C11-C12 64°,0.00
2,C1-O2-C3-C4 0°; C5-C6-C7-C8 -175°; C9-C10-C11-C12 65°,0.21
3,C1-O2-C3-C4 1°; C5-C6-C7-C8 60°; C9-C10-C11-C12 -53°,0.37
4,C1-O2-C3-C4 180°; C5-C6-C7-C8 61°; C9-C10-C11-C12 -53°,0.75
5,C1-O2-C3-C4 1°; C5-C6-C7-C8 107°; C9-C10-C11-C12 -53°,1.45